Enthalpies of isomers (computed, isolated molecules, 298.15 K, ±0.9 kJ/mol)

C10H9F3:

isomer,relative enthalpy (kJ/mol)
C/C(=C/c1ccc(F)cc1)C(F)F,0.0
C/C(=C\c1ccc(F)cc1)C(F)F,2.7

C9H16O2:

isomer,relative enthalpy (kJ/mol)
C[C@H]1CC[C@H](CC(=O)O)CC1,0.0
C[C@H]1CC[C@@H](CC(=O)O)CC1,7.2